Geometry (computed, isolated molecules, Å, at the energy minimum)

26
C8H11N3O2S2
H -0.20 0.26 1.76
H -0.09 0.90 4.17
O -2.01 1.22 1.48
C -1.89 1.46 0.10
H -1.58 1.84 3.99
C 0.29 -1.07 -1.59
H 0.42 -4.36 -2.79
H -0.16 2.02 1.93
C -0.12 0.14 -1.01
O 2.83 1.94 -1.03
H 3.69 1.64 -1.35
H -2.00 -0.50 -0.64
H -1.22 2.29 -0.10
C 1.63 -1.17 -1.93
C -0.75 1.12 2.14
C 1.99 0.91 -1.22
S -0.75 -2.42 -2.03
N 2.51 -0.19 -1.76
S 2.12 -2.68 -2.66
H 0.84 -3.98 -1.09
H -2.90 1.70 -0.24
N 0.75 1.13 -0.82
H -1.61 0.08 3.81
C 0.65 -3.57 -2.08
N -1.42 0.32 -0.65
C -1.02 0.98 3.62

Structure: CCOCNc1nc(O)nc2c1SCS2

49
C15H26FNO6
O -1.31 0.16 1.84
H -0.59 -3.46 -1.86
N -1.09 -2.19 -0.21
H -2.65 -0.59 3.22
C -0.29 -0.66 2.11
C -2.85 2.53 2.28
H 2.65 0.72 -4.73
C 2.37 0.44 -0.46
H 0.83 1.07 -1.80
H -2.42 2.92 3.22
H -4.47 2.93 0.94
C -2.43 -1.92 -0.69
H -3.80 4.36 1.72
O -3.24 1.18 2.48
H 4.45 1.28 -1.91
H 1.39 -1.91 -1.60
O 2.97 1.73 -0.52
C 4.33 1.70 -0.91
H 2.19 0.48 1.67
H 4.93 1.12 -0.20
H 3.14 -0.33 -0.42
C -0.19 -1.05 -0.35
C 1.47 -2.09 1.25
H 4.68 2.73 -0.90
H -1.68 0.82 3.76
H -2.82 -1.02 -0.20
H -0.82 -0.16 -0.44
F -0.11 -1.17 -2.70
C 1.52 0.22 -1.70
C -0.60 -3.45 -0.76
O 2.65 -2.18 1.06
C -4.06 3.32 1.87
H -1.25 -4.25 -0.42
O 2.38 0.16 -2.82
H 0.89 -2.93 1.68
O -0.12 -1.17 3.19
H 0.98 0.25 -4.35
C 1.87 0.77 -3.99
C 1.53 0.41 0.81
C 0.71 -1.05 -1.58
H -2.48 -1.77 -1.77
H -4.83 3.26 2.64
C -2.23 0.37 2.93
H -2.07 2.58 1.51
H 0.89 1.29 0.80
H 0.40 -3.67 -0.41
H -3.08 -2.75 -0.42
H 1.61 1.82 -3.79
C 0.65 -0.85 0.93

Structure: CCOCOC(=O)[C@]1(C=O)C[C@H](OC)[C@@H](OC)[C@H](F)[C@H]1N(C)C

49
C15H26FNO6
H -2.61 -0.51 -1.02
C -2.24 -0.83 2.60
C -3.22 2.00 3.00
H 2.04 -3.19 2.35
C 1.73 -1.80 0.14
H -3.17 1.08 1.05
F 2.57 1.44 -1.47
C 0.37 -1.99 -0.52
H 0.02 2.60 0.13
H 4.14 -1.51 -3.38
H 0.67 2.15 -3.47
O 2.80 -1.30 -1.90
H 0.52 -2.35 -1.53
H -2.14 1.97 3.14
H 2.29 -2.75 0.11
H 1.30 -1.94 3.38
C -3.69 0.96 2.01
H 0.67 -0.11 -2.32
H 1.71 1.00 0.29
O 1.63 -1.35 1.48
H -1.02 2.69 -3.30
O -0.54 0.83 1.33
H 0.31 -2.81 2.18
C -0.33 1.86 -3.10
C 4.06 -0.97 -2.44
H -0.77 3.54 -1.14
H -1.58 -0.12 3.10
H -2.28 -1.78 3.11
C 1.30 -2.39 2.39
H -4.75 1.06 1.82
H -3.47 2.99 2.62
H -0.67 0.99 -3.65
C -0.39 -0.66 -0.60
C 2.56 -0.76 -0.61
O -1.66 -1.12 1.31
C 0.01 2.80 -0.93
H 4.86 -1.29 -1.77
H -3.71 1.86 3.96
O -1.61 -1.36 -2.54
C 0.45 0.38 -1.37
H 4.15 0.10 -2.62
C -0.83 -0.20 0.78
C -1.66 -0.86 -1.44
N -0.33 1.58 -1.67
O -3.53 -0.38 2.48
H -0.22 -2.73 0.02
H 0.97 3.22 -1.24
C 1.81 0.56 -0.70
H 3.50 -0.60 -0.08

Structure: CCOCOC(=O)[C@]1(C=O)C[C@H](OC)[C@@H](OC)[C@@H](F)[C@@H]1N(C)C

38
C12H21ClO3S
O 0.13 1.90 -0.00
C 0.99 4.24 1.34
H 0.95 6.39 1.30
H -1.12 2.79 1.37
H -1.02 -1.67 0.42
H -0.69 -3.37 2.59
H -0.52 -2.29 3.98
H -1.82 -1.23 -1.72
H 1.52 -2.87 -0.69
C 0.56 -3.00 -0.19
H -1.43 -3.69 -0.58
H 0.25 0.36 -2.42
C 1.67 5.58 1.21
C -0.46 0.71 -0.01
Cl 2.17 -0.03 -0.19
O -1.64 0.55 0.21
C 0.26 -0.64 -1.96
H -1.52 -3.44 -2.97
H 1.70 3.42 1.23
H -1.27 -1.10 -3.37
C -0.73 3.00 0.37
S 0.60 -1.38 2.11
H 2.42 5.69 1.99
O 0.01 4.15 0.31
C -0.97 -1.44 -2.38
H 2.16 5.66 0.25
H 0.74 -3.68 0.64
C 0.44 -0.44 -0.45
C -0.69 -2.94 -2.46
C -0.71 -2.33 2.91
H -1.68 -1.89 2.69
H 0.49 4.14 2.31
H 1.15 -1.13 -2.34
C 0.08 -1.67 0.39
C -0.47 -3.64 -1.12
H -0.18 -4.68 -1.31
H -1.54 3.07 -0.35
H 0.19 -3.09 -3.09

Structure: CCOCOC(=O)[C@]1(Cl)CCCCC[C@H]1SC

38
C12H21ClO3S
C 2.51 1.38 4.55
H -3.10 0.21 0.17
C -1.41 -2.20 -2.59
C -0.01 -1.07 -0.72
H -1.78 -0.29 -3.47
H 3.10 1.34 0.22
H -0.85 0.33 0.61
H 1.53 -0.01 3.21
H -1.21 -2.82 -3.47
H -0.27 3.65 -0.64
H 2.35 0.77 5.43
C 1.40 -0.54 -0.46
O 2.69 1.35 2.18
O 2.35 -0.75 -1.17
Cl -0.20 -2.41 0.50
H -3.06 -1.44 -3.75
C -2.51 -0.45 -0.48
H -1.48 2.86 0.38
H 3.46 1.89 4.64
C -0.54 2.72 -0.14
H -1.86 -2.86 -1.85
S -0.70 1.48 -1.44
C -3.19 -0.48 -1.85
C -0.05 -1.68 -2.11
H 3.46 -0.20 1.07
H 1.72 2.13 4.50
C -1.06 0.01 -0.41
C 2.48 0.51 3.31
H 3.28 -0.24 3.34
H 0.25 2.45 0.56
O 1.47 0.16 0.68
H -3.48 0.53 -2.13
C 2.78 0.66 1.00
C -2.37 -1.08 -2.99
H 0.30 -0.92 -2.81
H -2.57 -1.44 -0.02
H 0.69 -2.48 -2.13
H -4.11 -1.05 -1.73

Structure: CCOCOC(=O)[C@]1(Cl)CCCCC[C@@H]1SC